# Geometry, computed (gas phase, Å, at the energy minimum)

## C#C[C@H]1CC[C@](O)(OCC)CNC1, C10H17NO2

30
C#C[C@H]1CC[C@](O)(OCC)CNC1
H -1.381 2.569 1.359
C -0.936 1.992 2.175
H -1.682 1.289 2.549
H 2.232 -1.929 -1.709
H -0.116 -2.120 -5.579
H -1.297 3.509 3.647
H -0.313 1.428 -0.817
O -0.844 -0.765 1.619
H -0.045 2.341 4.095
H 0.797 -2.947 -1.580
H -1.400 -1.431 -0.992
O 0.201 1.276 1.706
C -0.816 0.564 -0.374
C -0.070 0.166 0.896
C 1.306 -0.454 0.628
C 0.200 -1.365 -3.464
H 0.302 3.591 2.896
C 0.032 -1.771 -4.588
C 0.393 -0.900 -2.090
C -0.946 -0.538 -1.423
H 1.893 0.195 -0.028
N 1.133 -1.807 0.115
H 1.797 -2.432 0.547
H -0.533 -1.627 1.304
H 0.989 0.016 -2.144
C 1.203 -1.965 -1.334
H -1.623 -0.184 -2.200
H 1.806 -0.495 1.594
H -1.817 0.879 -0.079
C -0.464 2.915 3.272

Rotational constants (GHz): 1.872, 0.407, 0.371

## C#C[C@H]1CC[C@@](O)(OCC)CNC1, C10H17NO2

30
C#C[C@H]1CC[C@@](O)(OCC)CNC1
H 0.171 0.452 1.439
H -2.961 0.863 -0.831
C -2.290 2.914 -0.873
N 1.712 0.206 -0.970
H -2.093 1.384 0.623
C 2.225 -1.410 2.389
C -0.908 -1.050 0.303
H -2.355 3.001 -1.956
H 1.324 1.102 -0.717
H 3.171 -1.068 -0.197
H -1.923 -0.839 0.638
H -0.266 -0.989 2.335
H 0.624 -0.235 -2.686
H 2.853 0.384 0.727
C 0.098 -0.636 1.371
H 1.347 -2.235 0.708
C -0.719 -0.399 -1.057
H 3.385 -1.621 4.326
C -2.130 1.469 -0.466
H -1.439 3.500 -0.531
O -1.667 -1.012 -1.901
H -0.856 -2.130 0.152
C 2.373 -0.414 0.160
O -0.910 1.002 -1.031
C 2.845 -1.514 3.418
H -1.548 -0.639 -2.780
H -3.195 3.331 -0.434
C 0.687 -0.562 -1.643
H 0.952 -1.619 -1.651
C 1.493 -1.238 1.134

Rotational constants (GHz): 1.374, 0.461, 0.436

## C=C[C@]1(C(C)C)CCCCO1, C10H18O

29
C=C[C@]1(C(C)C)CCCCO1
C 0.200 0.037 -0.045
H 1.660 1.448 -2.113
H 0.026 -1.938 -2.097
H 0.985 1.133 2.958
H 2.604 1.205 -0.635
H -2.248 -0.061 1.417
C 0.252 0.806 2.223
H -1.148 -0.037 3.614
H 0.089 -1.158 3.042
H -2.049 -1.726 1.938
C -0.561 1.243 -0.540
H -2.367 0.354 -1.193
C -1.506 -0.833 1.628
C -1.777 1.253 -1.086
H -0.046 -1.989 0.549
C -0.581 -0.351 2.737
H -1.364 -1.404 -0.452
C -0.700 -1.131 0.367
H 2.996 0.305 -2.105
H 1.378 -1.325 -3.039
C 1.238 -0.420 -1.094
H -0.060 -0.330 -2.826
O 1.002 0.432 1.078
C 0.600 -1.043 -2.330
H -2.215 2.173 -1.446
H 1.826 -1.184 -0.578
C 2.180 0.707 -1.504
H -0.399 1.657 1.986
H -0.014 2.176 -0.454

Rotational constants (GHz): 1.621, 0.889, 0.810

## N=C(CC(=O)O)OCc1ccc([N+](=O)[O-])cc1, C10H10N2O5

27
N=C(CC(=O)O)OCc1ccc([N+](=O)[O-])cc1
C 1.171 -1.669 -0.417
C 1.095 -2.419 -1.721
H 2.874 -0.929 -0.596
H -2.687 -0.495 1.090
C -0.662 0.173 1.329
C 2.304 -2.355 -2.611
H -0.840 -1.829 2.062
N -2.219 4.064 0.780
H 0.321 3.430 1.201
C 0.188 1.278 1.362
H 0.880 -3.468 -1.517
H 0.238 -2.055 -2.288
C -0.316 2.560 1.181
H 0.830 -1.209 2.026
N 2.093 -0.946 0.052
H -3.602 1.803 0.770
H 1.246 1.124 1.511
O -3.429 4.176 0.652
C -2.550 1.634 0.932
C -1.677 2.711 0.969
C -0.128 -1.219 1.512
C -2.028 0.362 1.113
O 2.087 -3.063 -3.733
O -1.427 4.994 0.761
O 3.338 -1.775 -2.403
O 0.014 -1.891 0.250
H 2.889 -2.988 -4.266

Rotational constants (GHz): 0.982, 0.181, 0.172